Calculated conformers (gas phase, atoms numbered as in the SMILES, hydrogens last, machine-learned potential, ±0.4 kJ/mol)

CC(C)(C)[C@H]1C[C@H]2CCC[C@]2(CCCc2ccc3[nH]nnc3c2)C1

conformer: shape | ΔE (kJ/mol)
- 1: C1-C2-C5-C6 56°; C10-C11-C12-C13 -61°; C11-C12-C13-C14 -171°; C12-C13-C14-C15 68°; C13-C14-C15-C16 76° | 0.0
- 2: C1-C2-C5-C6 54°; C10-C11-C12-C13 -70°; C11-C12-C13-C14 180°; C12-C13-C14-C15 63°; C13-C14-C15-C16 -97° | 1.8
- 3: C1-C2-C5-C6 -65°; C10-C11-C12-C13 -64°; C11-C12-C13-C14 -174°; C12-C13-C14-C15 66°; C13-C14-C15-C16 -100° | 1.8
- 4: C1-C2-C5-C6 -66°; C10-C11-C12-C13 -69°; C11-C12-C13-C14 -172°; C12-C13-C14-C15 180°; C13-C14-C15-C16 -75° | 8.6
- 5: C1-C2-C5-C6 55°; C10-C11-C12-C13 -70°; C11-C12-C13-C14 -176°; C12-C13-C14-C15 -179°; C13-C14-C15-C16 80° | 8.6

CC(C)(C)[C@H]1C[C@@H]2CCC[C@]2(CCCc2ccc3[nH]nnc3c2)C1

- 1: C1-C2-C5-C6 -59°; C10-C11-C12-C13 52°; C11-C12-C13-C14 179°; C12-C13-C14-C15 179°; C13-C14-C15-C16 90° | 0.0
- 2: C1-C2-C5-C6 65°; C10-C11-C12-C13 -61°; C11-C12-C13-C14 -178°; C12-C13-C14-C15 -180°; C13-C14-C15-C16 -82° | 0.8
- 3: C1-C2-C5-C6 173°; C10-C11-C12-C13 -66°; C11-C12-C13-C14 179°; C12-C13-C14-C15 179°; C13-C14-C15-C16 -176° | 4.4
- 4: C1-C2-C5-C6 -66°; C10-C11-C12-C13 63°; C11-C12-C13-C14 179°; C12-C13-C14-C15 179°; C13-C14-C15-C16 -82° | 4.4
- 5: C1-C2-C5-C6 56°; C10-C11-C12-C13 -64°; C11-C12-C13-C14 -173°; C12-C13-C14-C15 65°; C13-C14-C15-C16 -155° | 4.5